Cube of single atoms of H and Li, H2Li16, calculated

Start (Å):
Li (1.42, 0.09, -0.07); Li (2.95, 0.01, -0.07); Li (3.10, 1.32, 0.04); Li (3.05, 2.81, 0.07); Li (1.97, 2.98, -0.05); Li (0.32, 3.15, 0.01); Li (0.03, 2.19, -0.08); Li (-0.00, 0.01, 2.22); Li (2.13, -0.07, 3.06); Li (3.04, 0.51, 2.99); Li (3.04, 1.92, 3.09); Li (2.70, 3.04, 3.08); Li (1.32, 2.95, 3.08); Li (-0.03, 2.87, 3.03); Li (-0.08, 1.45, 3.11); H (3.02, -0.09, 1.60); Li (3.05, 3.05, 1.50); H (0.03, 3.04, 1.52)

Relaxed: H2Li16
Energy released: 4530 kJ/mol, ±2%

Heated to 2200 K, 1.5 ps at each temperature: H2Li9, Li3 and 2 Li2

Spring of single atoms of H, O and S, H8S9O8

Start (Å):
S (1.83, 0.07, 0.01); O (1.44, 1.02, 0.26); H (0.43, 1.61, 0.40); S (-0.78, 1.73, 0.75); O (-1.40, 0.95, 0.92); H (-1.64, -0.12, 1.30); S (-1.31, -1.13, 1.41); O (-0.30, -1.77, 1.59); H (0.75, -1.56, 1.88); S (1.66, -0.79, 2.15); O (1.81, 0.37, 2.35); H (1.21, 1.37, 2.59); S (0.19, 1.77, 2.78); O (-0.85, 1.48, 2.96); H (-1.61, 0.69, 3.32); S (-1.72, -0.47, 3.56); O (-1.07, -1.33, 3.73); H (0.01, -1.65, 4.04); S (1.09, -1.41, 4.28); O (1.67, -0.63, 4.52); H (1.58, 0.52, 4.60); S (0.98, 1.51, 4.85); O (-0.09, 1.75, 5.13); H (-1.14, 1.24, 5.44); S (-1.70, 0.51, 5.64)

Relaxed: H2S2O2, HS2O2, H2S2O, H2SO, HSO and SO
Energy released: 13464 kJ/mol, ±2%

Relaxed positions (Å):
S 2.32 -0.83 -2.23
O 1.81 0.33 -1.45
H -0.50 0.67 -0.26
S -0.06 1.48 0.71
O -1.21 1.16 1.86
H -1.03 0.29 2.27
S -0.85 -2.09 0.95
O 0.58 -2.41 0.25
H 1.28 -2.02 0.81
S 2.65 -1.13 2.39
O 2.71 0.50 2.10
H 1.96 0.73 1.53
S -0.35 3.63 4.23
O -1.67 2.71 4.04
H -1.60 2.24 3.18
S -2.24 -0.76 4.36
O -1.31 -0.79 5.71
H -0.80 0.04 5.74
S 1.25 -1.49 3.75
O 1.98 -1.30 5.21
H 1.71 -0.42 5.54
S 1.17 2.31 4.60
O 0.73 1.25 5.57
H -3.53 1.47 4.69
S -3.94 0.20 4.87

Spring of single atoms of Mg and O, Mg12O13

Start (Å):
O (2.97, 0.04, 0.02); Mg (2.29, 1.74, 0.40); O (0.88, 2.81, 0.76); Mg (-1.05, 2.69, 1.10); O (-2.53, 1.49, 1.61); Mg (-2.74, -0.13, 2.05); O (-2.09, -1.93, 2.24); Mg (-0.56, -2.82, 2.55); O (1.19, -2.59, 3.06); Mg (2.48, -1.33, 3.40); O (2.86, 0.50, 3.85); Mg (1.93, 2.13, 4.34); O (0.24, 2.79, 4.63); Mg (-1.54, 2.36, 5.12); O (-2.69, 1.21, 5.36); Mg (-2.63, -0.65, 5.89); O (-1.65, -2.23, 6.10); Mg (-0.10, -2.82, 6.58); O (1.62, -2.32, 6.88); Mg (2.59, -0.75, 7.35); O (2.58, 0.92, 7.69); Mg (1.49, 2.43, 8.15); O (-0.29, 2.93, 8.50); Mg (-1.94, 2.14, 8.85); O (-2.80, 0.65, 9.29)

Relaxed: Mg12O13
Energy released: 431 kcal/mol, ±2%

Wheel of single atoms of Al, Cl and H, Al9H9Cl8

Start (Å):
H (4.56, 1.63, 0.10); Al (3.70, 3.14, 0.02); Cl (2.48, 4.34, 0.07); H (0.85, 4.78, -0.06); Al (-0.85, 4.93, 0.11); Cl (-2.57, 4.26, -0.05); H (-3.70, 3.21, -0.11); Al (-4.49, 1.65, 0.03); Cl (-5.04, 0.12, 0.06); H (-4.52, -1.75, 0.07); Al (-3.81, -3.09, -0.04); Cl (-2.47, -4.31, 0.04); H (-0.74, -4.79, 0.03); Al (0.78, -4.83, 0.04); Cl (2.53, -4.43, -0.04); H (3.77, -3.09, -0.13); Al (4.59, -1.67, -0.09); Cl (-3.36, -0.08, -0.03); H (-1.70, 0.06, -0.08); Al (0.01, -0.01, 0.10); Cl (1.73, -0.12, -0.00); H (3.36, 0.10, 0.08); Al (-0.07, -3.34, 0.01); Cl (0.03, -1.63, 0.06); H (0.03, 1.72, 0.01); Al (-0.02, 3.22, -0.01)

Relaxed: Al6H7Cl3 and Al3H2Cl5
Energy released: 1572 kcal/mol, ±2%

Relaxed positions (Å):
H 2.21 -0.20 1.04
Al 3.32 0.72 0.32
Cl 2.32 2.70 0.03
H 0.07 2.39 -2.09
Al -1.72 2.81 0.83
Cl -2.17 4.14 2.37
H -2.68 1.36 1.31
Al -3.98 1.18 0.34
Cl -5.78 0.94 1.31
H -3.64 0.08 -0.83
Al -3.43 -1.68 -0.83
Cl -5.42 -2.29 -0.60
H 0.61 -4.47 1.21
Al 0.70 -3.76 -0.18
Cl 2.40 -4.16 -1.39
H 4.20 1.17 1.76
Al 5.75 1.77 1.07
Cl -3.60 3.06 -0.70
H -0.27 -1.24 -1.70
Al 0.81 -0.59 -0.45
Cl 2.76 -0.45 -1.64
H 4.86 0.97 -0.34
Al -1.22 -2.65 -1.40
Cl -2.12 -1.61 0.98
H 0.94 -2.03 0.35
Al 0.17 1.86 -0.59

Heated to 2200 K, 1.5 ps at each temperature: Al2H2Cl3, AlH3, 2 AlHCl, AlH2 and 3 AlCl